Geometry and vibrations (calculated, gas phase, Å, at the energy minimum):

CS(=O)(=O)/C=N\OC(=O)Cc1ccco1, C8H9NO5S

Harmonic vibrations (cm^-1): 22, 34, 43, 65, 77, 101, 134, 183, 204, 225, 258, 285, 323, 344, 397, 432, 470, 544, 562, 596, 610, 630, 697, 719, 754, 781, 822, 833, 865, 884, 899, 918, 948, 959, 975, 983, 990, 1033, 1103, 1150, 1175, 1183, 1225, 1245, 1282, 1298, 1340, 1350, 1390, 1424, 1450, 1456, 1460, 1549, 1645, 1649, 1864, 3063, 3073, 3130, 3162, 3198, 3199, 3260, 3270, 3293
Zero-point energy: 452 kJ/mol
Entropy at 298.15 K (vibrations below 60 cm^-1 counted as 60): 512.9 J/(mol K)
Rotational constants (GHz): 0.766, 0.434, 0.319

24
CS(=O)(=O)/C=N\OC(=O)Cc1ccco1 C8H9NO5S
O -1.4693 3.1126 -0.5176
H -0.2825 -0.7823 2.7592
H -1.0986 1.7637 2.0857
S 2.6107 0.1170 -0.9300
H -2.4769 -2.6325 -0.4745
C -0.8967 -0.9847 1.8997
O -2.2028 -0.6687 0.1186
H 1.8335 -2.0393 -0.8190
C 1.3669 -1.1106 -1.1432
C -1.6270 1.4191 1.1965
O 2.8140 0.3458 0.4657
N 0.8259 2.1981 -1.3630
H 0.5118 -0.8716 -0.5206
H -2.6623 1.7464 1.2687
C -1.5266 -0.0598 1.1343
C -1.9957 -2.0078 0.2545
H 2.5122 2.0415 -2.4424
C 1.9085 1.5998 -1.6604
O 0.1571 1.5266 -0.3342
H 1.1080 -1.1678 -2.1970
C -1.0273 2.1463 0.0132
O 3.7111 -0.2027 -1.7877
C -1.2070 -2.2606 1.3257
H -0.8870 -3.2283 1.6678

O/N=C\c1ccc(Oc2nnno2)c(F)c1, C8H5FN4O3

Harmonic vibrations (cm^-1): 27, 37, 56, 67, 140, 176, 208, 247, 270, 320, 340, 355, 431, 450, 486, 512, 534, 579, 637, 655, 674, 708, 723, 760, 780, 804, 844, 867, 900, 925, 941, 968, 994, 998, 1042, 1128, 1149, 1162, 1229, 1277, 1302, 1330, 1363, 1402, 1424, 1453, 1472, 1546, 1606, 1642, 1663, 1692, 3173, 3196, 3218, 3273, 3839
Zero-point energy: 359 kJ/mol
Entropy at 298.15 K (vibrations below 60 cm^-1 counted as 60): 478.6 J/(mol K)
Rotational constants (GHz): 1.489, 0.259, 0.243

21
O/N=C\c1ccc(Oc2nnno2)c(F)c1 C8H5FN4O3
C -0.2353 2.5853 -1.8406
N -1.3072 4.3477 -2.4509
C 0.5899 0.6613 -0.9002
F -1.4300 -0.1268 -1.7760
C 1.5658 -0.4273 0.9817
C 0.5010 -1.3353 1.0353
C -0.5295 -1.2313 0.0912
H -1.3676 -1.9051 0.0891
H 2.3635 -0.5029 1.7070
O -1.3291 -3.4222 1.6212
N -1.7249 3.9589 -1.3434
C 0.5682 -2.3374 2.1044
N -0.2051 -3.3034 2.4367
O 0.6552 1.6174 -1.9139
N -1.0830 2.8359 -0.8887
O -0.2662 3.4257 -2.8483
H 2.4326 1.2743 -0.0261
H 1.4310 -2.2718 2.7559
C -0.4646 -0.2375 -0.8625
H -1.7800 -4.1754 2.0090
C 1.6155 0.5699 0.0193

C=C(CO/C=C\CF)c1ccc(F)cc1, C12H12F2O

Harmonic vibrations (cm^-1): 13, 27, 40, 61, 95, 106, 151, 201, 232, 286, 309, 355, 382, 402, 420, 476, 490, 512, 543, 620, 644, 678, 689, 728, 757, 783, 826, 842, 857, 928, 941, 950, 958, 962, 975, 1002, 1032, 1034, 1049, 1106, 1117, 1134, 1159, 1180, 1243, 1269, 1277, 1301, 1309, 1325, 1349, 1378, 1387, 1436, 1448, 1460, 1502, 1517, 1553, 1634, 1657, 1687, 1724, 3030, 3060, 3104, 3128, 3141, 3148, 3194, 3196, 3203, 3217, 3219, 3238
Zero-point energy: 559 kJ/mol
Entropy at 298.15 K (vibrations below 60 cm^-1 counted as 60): 499.0 J/(mol K)
Rotational constants (GHz): 0.769, 0.485, 0.365

27
C=C(CO/C=C\CF)c1ccc(F)cc1 C12H12F2O
C 0.5100 -0.3133 2.6836
C 0.6877 -0.8947 1.4353
H -3.2332 -1.0843 -1.0784
C -2.6010 0.7650 -0.0481
C 0.7294 1.0449 2.8145
C 1.7714 -2.0002 -1.1378
H 2.1437 -2.5635 -0.2940
H -3.4511 1.4125 -0.2632
C -1.4535 -0.4178 -1.9108
H 1.8410 -2.4588 -2.1148
F -2.8340 0.2046 1.2085
H 0.1847 -0.8896 3.5363
H 0.8442 -0.6213 -3.0832
C 1.1099 1.8366 1.7461
H 1.4510 0.8791 -2.3676
H 1.2628 2.8954 1.8910
F 0.5540 1.6193 4.0149
C 0.8148 0.0132 -2.1929
C 1.2633 -0.7720 -0.9903
C 1.0856 -0.1352 0.3326
H 1.5662 1.8537 -0.3363
C -2.4648 -0.3249 -1.0504
O -0.4943 0.5472 -2.0104
H 0.4826 -1.9479 1.3058
H -1.6924 1.3598 0.0113
H -1.3563 -1.2461 -2.6059
C 1.2781 1.2383 0.5041

NN[C@H](N)C(=O)O, C2H7N3O2

Harmonic vibrations (cm^-1): 87, 142, 243, 298, 344, 382, 408, 527, 573, 597, 772, 817, 832, 890, 920, 1006, 1036, 1124, 1183, 1239, 1248, 1319, 1350, 1408, 1428, 1506, 1660, 1669, 1835, 3068, 3469, 3483, 3486, 3572, 3590, 3597
Zero-point energy: 306 kJ/mol
Entropy at 298.15 K (vibrations below 60 cm^-1 counted as 60): 347.3 J/(mol K)
Rotational constants (GHz): 3.655, 2.497, 1.798

14
NN[C@H](N)C(=O)O C2H7N3O2
O -1.4331 1.5843 0.9610
H 0.2948 -1.3639 1.8713
H 0.2988 -1.6786 -2.0548
C -0.4187 1.3464 0.1313
H 1.2810 0.5492 1.1159
C 0.4589 0.1439 0.5226
H -0.8665 -1.3406 0.7271
N -0.0347 -0.9060 -1.4983
N -0.3186 -0.7545 1.3493
O -0.1828 2.0264 -0.8318
H 1.6120 0.1978 -1.1191
H -0.3034 -0.1496 -2.1189
H -1.4267 0.8375 1.5888
N 1.0390 -0.4923 -0.6443

COCC(O)(O)[S@](C)=O, C4H10O4S

Harmonic vibrations (cm^-1): 60, 69, 113, 172, 190, 209, 233, 276, 291, 329, 357, 380, 431, 471, 527, 606, 641, 658, 714, 918, 952, 972, 1006, 1046, 1102, 1147, 1160, 1190, 1226, 1246, 1254, 1333, 1376, 1444, 1447, 1456, 1465, 1483, 1502, 1510, 1523, 3007, 3014, 3056, 3059, 3078, 3152, 3164, 3174, 3499, 3754
Zero-point energy: 397 kJ/mol
Entropy at 298.15 K (vibrations below 60 cm^-1 counted as 60): 427.2 J/(mol K)
Rotational constants (GHz): 2.234, 0.930, 0.875

19
COCC(O)(O)[S@](C)=O C4H10O4S
C -1.6441 2.4083 0.1709
O -1.5063 -0.4039 0.6839
O -1.3515 -0.1572 -1.5522
C 2.1868 -1.8927 1.0397
H 0.2357 -1.9814 -0.7452
H 1.3088 -0.5933 -1.0650
H 2.9999 -1.4902 0.4318
O 1.0379 -1.0753 0.9389
H -1.9172 2.1176 1.1811
H -0.9518 -0.8060 1.3645
S -0.0573 1.6897 -0.2426
H -0.9621 0.5431 -2.1160
O 0.1719 2.0017 -1.6934
C -0.6641 -0.0936 -0.3653
H 2.4857 -1.9001 2.0830
H -1.5126 3.4850 0.1008
H -2.3830 2.0602 -0.5471
H 1.9686 -2.9129 0.7146
C 0.5547 -0.9989 -0.3824